**Calculated electron affinities of radicals (gas phase, 298.15 K, machine-learned potential, ±0.6 kcal/mol)**

| radical | anion | electron affinity (kcal/mol) |
| --- | --- | --- |
| [NH]Cc1ccc(-c2ccccc2)o1 | [NH-]Cc1ccc(-c2ccccc2)o1 | 26.5 |